## Bonds broken and formed, calculated (isolated molecules, 298.15 K, bond dissociation enthalpies in kJ/mol, ±2 kJ/mol)

C=CC(=C)[Si](C)(C)C + hydrogen bromide, Br → C=CBr + C=C[Si](C)(C)C: ΔH 47 kJ/mol
  broken: C-C in C=CC(=C)[Si](C)(C)C 441, Br-H in hydrogen bromide, Br 365
  formed: C-Br in C=CBr 334, C-H in C=C[Si](C)(C)C 425

C=CCC(=C)C=C + chlorine, ClCl → C=CC(=C)C(Cl)C=C + hydrogen chloride, Cl: ΔH -116 kJ/mol
  broken: C-H in C=CCC(=C)C=C 334, Cl-Cl in chlorine, ClCl 242
  formed: C-Cl in C=CC(=C)C(Cl)C=C 261, H-Cl in hydrogen chloride, Cl 431